Conformers (calculated, gas phase, atoms numbered as in the SMILES, hydrogens last, machine-learned potential, ±0.4 kJ/mol)

C1C[C@@H]2NCSC[C@H]2CN1

conformer: shape, energy above the lowest (kJ/mol)
- 1: differs in other angles, 0.00
- 2: differs in other angles, 0.62
- 3: differs in other angles, 7.56
- 4: differs in other angles, 11.66

C#C[C@@H]1CCC=C1Cl

- 1: differs in other angles, 0.00
- 2: differs in other angles, 0.14